Computed conformers (isolated molecules, atoms numbered as in the SMILES, hydrogens last, machine-learned potential, ±0.1 kcal/mol)

FC(F)[C@@H]1O[C@@H]2NCSC[C@@H]2CC[C@@H]1F:

conformer,shape,relative energy (kcal/mol)
1,F1-C2-C4-O5 -68°; O5 on C6 equatorial; C12 on C11 axial,0.00
2,F1-C2-C4-O5 -67°; O5 on C6 axial; C12 on C11 equatorial,0.03
3,F1-C2-C4-O5 -173°; O5 on C6 equatorial; C12 on C11 axial,0.98
4,F1-C2-C4-O5 -67°; O5 on C6 axial; C12 on C11 equatorial,1.29
5,F1-C2-C4-O5 58°; O5 on C6 axial; C12 on C11 equatorial,2.82

FC(F)[C@@H]1O[C@@H]2NCSC[C@H]2CC[C@H]1F:

conformer,shape,relative energy (kcal/mol)
1,F1-C2-C4-O5 -167°; O5 on C6 equatorial; C12 on C11 equatorial,0.00
2,F1-C2-C4-O5 -69°; O5 on C6 equatorial; C12 on C11 equatorial,1.58
3,F1-C2-C4-O5 -168°,2.77
4,F1-C2-C4-O5 -62°,3.28
5,F1-C2-C4-O5 -169°,4.16